Enthalpies of isomers of C12H15N3O2 (computed, gas phase, 298.15 K, ±3 kJ/mol)

isomer: ΔH relative to the lowest isomer listed (kJ/mol)
C=C[C@@H](N/C=C\CN)c1ccc([N+](=O)[O-])cc1: 312
NC(=O)[C@@](O)(Cc1nncc2c1CC2)C1CC1: 129
c1ncc(CN[C@@H]2Cc3ccoc3CCN2)o1: 67
O=C(N[C@@H]1CCOCN1)c1cccc2c1CN2: 59
O=C(c1cncnc1)[C@@H]1OCN[C@@H]2CCC[C@@H]21: 0